Conformers, calculated (gas phase, atoms numbered as in the SMILES, hydrogens last, ±0.1 kcal/mol):

**COC(=O)[C@H]1C[C@@H](C[C@@]2([N+](=O)[O-])CCSC2)CN1**

conformer,shape,energy above the lowest (kcal/mol)
1,C1-O2-C3-O4 0°; O2-C3-C5-C6 65°; C6-C7-C8-C9 -71°; C7-C8-C9-N10 -52°; C8-C9-N10-O11 -69°,0.00
2,C1-O2-C3-O4 1°; O2-C3-C5-C6 76°; C6-C7-C8-C9 -166°; C7-C8-C9-N10 57°; C8-C9-N10-O11 75°; hydrogen bond N18-H···O4 2.21 Å,0.52
3,C1-O2-C3-O4 -1°; O2-C3-C5-C6 -161°; C6-C7-C8-C9 -174°; C7-C8-C9-N10 -68°; C8-C9-N10-O11 112°,0.83
4,C1-O2-C3-O4 0°; O2-C3-C5-C6 -147°; C6-C7-C8-C9 -174°; C7-C8-C9-N10 -69°; C8-C9-N10-O11 -62°,1.05
5,C1-O2-C3-O4 -2°; O2-C3-C5-C6 145°; C6-C7-C8-C9 -81°; C7-C8-C9-N10 60°; C8-C9-N10-O11 -98°,1.82

**CN[C@H](C)Oc1ncc(S(N)(=O)=O)cc1/C=N/O**

conformer,shape,energy above the lowest (kcal/mol)
1,C1-N2-C3-C4 61°; N2-C3-O5-C6 -69°; C3-O5-C6-N7 -1°; C8-C9-S10-N11 -105°; C9-S10-N11-H28 -128°,0.00
2,C1-N2-C3-C4 63°; N2-C3-O5-C6 -69°; C3-O5-C6-N7 -1°; C8-C9-S10-N11 105°; C9-S10-N11-H28 126°,0.08
3,C1-N2-C3-C4 -179°; N2-C3-O5-C6 -154°; C3-O5-C6-N7 -3°; C8-C9-S10-N11 107°; C9-S10-N11-H28 -105°,0.49
4,C1-N2-C3-C4 59°; N2-C3-O5-C6 -156°; C3-O5-C6-N7 1°; C8-C9-S10-N11 111°; C9-S10-N11-H28 -105°,2.00

**C=CCCNC(=O)CCF**

conformer,shape,energy above the lowest (kcal/mol)
1,C1-C2-C3-C4 -103°; C2-C3-C4-N5 63°; C3-C4-N5-C6 87°; C4-N5-C6-O7 12°; N5-C6-C8-C9 122°,0.00
2,C1-C2-C3-C4 -111°; C2-C3-C4-N5 62°; C3-C4-N5-C6 78°; C4-N5-C6-O7 7°; N5-C6-C8-C9 -38°,0.70
3,C1-C2-C3-C4 112°; C2-C3-C4-N5 -61°; C3-C4-N5-C6 -148°; C4-N5-C6-O7 2°; N5-C6-C8-C9 129°,0.76
4,C1-C2-C3-C4 -116°; C2-C3-C4-N5 -179°; C3-C4-N5-C6 -79°; C4-N5-C6-O7 -4°; N5-C6-C8-C9 -53°,1.40
5,C1-C2-C3-C4 -116°; C2-C3-C4-N5 61°; C3-C4-N5-C6 163°; C4-N5-C6-O7 -5°; N5-C6-C8-C9 -179°,1.41

**O/N=C/[C@H]1CCCCSCC1**

conformer,shape,energy above the lowest (kcal/mol)
1,H12-O1-N2-C3 -179°; N2-C3-C4-C5 116°,0.00
2,H12-O1-N2-C3 -180°; N2-C3-C4-C5 -127°,1.16
3,H12-O1-N2-C3 180°; N2-C3-C4-C5 -124°,1.22
4,H12-O1-N2-C3 -180°; N2-C3-C4-C5 112°,1.43
5,H12-O1-N2-C3 180°; N2-C3-C4-C5 120°,1.76

**C[Si](C)(C)/C=C\c1nncc2csnc12**

conformer,shape,energy above the lowest (kcal/mol)
1,C1-Si2-C5-C6 180°; C5-C6-C7-N8 0°,0.00
2,C1-Si2-C5-C6 -57°; C5-C6-C7-N8 -7°,0.03
3,C1-Si2-C5-C6 -54°; C5-C6-C7-N8 -12°,0.04

**OB(O)CCCCc1ccccc1**

conformer,shape,energy above the lowest (kcal/mol)
1,H14-O1-B2-O3 -180°; O1-B2-O3-H15 -1°; O1-B2-C4-C5 -12°; B2-C4-C5-C6 178°; C4-C5-C6-C7 178°,0.00
2,H14-O1-B2-O3 1°; O1-B2-O3-H15 180°; O1-B2-C4-C5 -156°; B2-C4-C5-C6 66°; C4-C5-C6-C7 -180°,0.69
3,H14-O1-B2-O3 -180°; O1-B2-O3-H15 -180°; O1-B2-C4-C5 -174°; B2-C4-C5-C6 -178°; C4-C5-C6-C7 -178°,1.96
4,H14-O1-B2-O3 180°; O1-B2-O3-H15 180°; O1-B2-C4-C5 90°; B2-C4-C5-C6 179°; C4-C5-C6-C7 178°,3.03
5,H14-O1-B2-O3 0°; O1-B2-O3-H15 1°; O1-B2-C4-C5 50°; B2-C4-C5-C6 57°; C4-C5-C6-C7 61°,3.59